Computed heats of reaction (isolated molecules, 298.15 K, machine-learned potential, ±3 kJ/mol):

reaction: heat of reaction (kJ/mol), ΔG (kJ/mol)
- OCOc1cccc(Br)c1 -> O=COc1cccc(Br)c1 + [H][H]: 35, -2
- OCOc1cccc(C2CC2)c1 + O[N+](=O)[O-] -> O=[N+]([O-])c1c(OCO)cccc1C1CC1 + O: -107, -100
- OCOc1cccc(CO)c1 + O[N+](=O)[O-] -> O=[N+]([O-])c1c(CO)cccc1OCO + O: -110, -101
- OCOc1cccc(F)c1 + O[N+](=O)[O-] -> O=[N+]([O-])c1cc(F)cc(OCO)c1 + O: -122, -116